# Bond dissociation enthalpies, computed (gas phase, 298.15 K, ±2 kJ/mol)

## CCCCc1cccc(N(C)C)c1

bond	radicals formed	bond dissociation enthalpy (kJ/mol)
C-H	CCCCc1[c]ccc(N(C)C)c1 + [H]	475
C-H	CCCCc1c[c]cc(N(C)C)c1 + [H]	469
C-H	CCCCc1cc[c]c(N(C)C)c1 + [H]	466
C-H	CCCCc1[c]c(N(C)C)ccc1 + [H]	464
C-C	[CH2]CCC + CN(C)c1c[c]ccc1	428
C-H	[CH2]CCCc1cccc(N(C)C)c1 + [H]	424
C-H	CC[CH]Cc1cccc(N(C)C)c1 + [H]	415
C-H	C[CH]CCc1cccc(N(C)C)c1 + [H]	413
C-N	CCCCc1c[c]ccc1 + C[N]C	394
C-H	[CH2]N(C)c1cccc(CCCC)c1 + [H]	376
C-C	[CH3] + [CH2]CCc1cccc(N(C)C)c1	374
C-C	[CH2]C + [CH2]Cc1cccc(N(C)C)c1	373
C-H	CCC[CH]c1cccc(N(C)C)c1 + [H]	369
C-C	[CH2]CC + [CH2]c1cccc(N(C)C)c1	324
C-N	CCCCc1cccc([N]C)c1 + [CH3]	291

## Cc1cccc(C(C)C)c1

bond	radicals formed	bond dissociation enthalpy (kJ/mol)
C-H	Cc1[c]ccc(C(C)C)c1 + [H]	472
C-H	Cc1cc[c]c(C(C)C)c1 + [H]	470
C-H	Cc1c[c]cc(C(C)C)c1 + [H]	470
C-H	Cc1[c]c(C(C)C)ccc1 + [H]	468
C-C	[CH3] + CC(C)c1c[c]ccc1	430
C-H	[CH2]C(C)c1cccc(C)c1 + [H]	425
C-C	Cc1c[c]ccc1 + C[CH]C	420
C-H	[CH2]c1cccc(C(C)C)c1 + [H]	374
C-H	C[C](C)c1cccc(C)c1 + [H]	363
C-C	C[CH]c1cccc(C)c1 + [CH3]	320

## C=CC(N=C=O)c1ccc(F)cc1

bond	radicals formed	bond dissociation enthalpy (kJ/mol)
C-F	C=CC(N=C=O)c1cc[c]cc1 + [F]	530
C-H	C=CC(N=C=O)c1c[c]c(F)cc1 + [H]	483
C-H	C=CC(N=C=O)c1[c]cc(F)cc1 + [H]	474
C-H	[CH]=CC(N=C=O)c1ccc(F)cc1 + [H]	468
C-H	C=[C]C(N=C=O)c1ccc(F)cc1 + [H]	460
C-C	C=C[CH]N=C=O + Fc1cc[c]cc1	350
C-C	[CH]=C + O=C=N[CH]c1ccc(F)cc1	346
C-H	C=C[C](N=C=O)c1ccc(F)cc1 + [H]	310
C-N	C=C[CH]c1ccc(F)cc1 + [N]=C=O	291

## CC(C)(C)c1cccc(C(=O)O)n1

bond	radicals formed	bond dissociation enthalpy (kJ/mol)
C-H	CC(C)(C)c1cc[c]c(C(=O)O)n1 + [H]	486
C-O	CC(C)(C)c1cccc([C]=O)n1 + [OH]	472
C-H	CC(C)(C)c1[c]ccc(C(=O)O)n1 + [H]	471
C-H	CC(C)(C)c1c[c]cc(C(=O)O)n1 + [H]	470
O-H	CC(C)(C)c1cccc(C([O])=O)n1 + [H]	470
C-H	[CH2]C(C)(C)c1cccc(C(=O)O)n1 + [H]	429
C-C	CC(C)(C)c1ccc[c]n1 + O=[C]O	428
C-C	C[C](C)C + O=C(O)c1ccc[c]n1	411
C-C	[CH3] + C[C](C)c1cccc(C(=O)O)n1	318

## CC(C)CC=CC(=O)CC#N

bond	radicals formed	bond dissociation enthalpy (kJ/mol)
C-C	[CH2]C(=O)C=CCC(C)C + [C]#N	475
C-H	CC(C)CC=[C]C(=O)CC#N + [H]	470
C-H	CC(C)C[C]=CC(=O)CC#N + [H]	446
C-C	[CH2]C(C)C + [CH]=CC(=O)CC#N	432
C-H	[CH2]C(C)CC=CC(=O)CC#N + [H]	428
C-C	[CH]=CCC(C)C + N#CC[C]=O	419
C-H	C[C](C)CC=CC(=O)CC#N + [H]	405
C-H	CC(C)CC=CC(=O)[CH]C#N + [H]	379
C-C	[CH3] + C[CH]CC=CC(=O)CC#N	373
C-H	CC(C)[CH]C=CC(=O)CC#N + [H]	346
C-C	CC(C)CC=C[C]=O + [CH2]C#N	312
C-C	C[CH]C + [CH2]C=CC(=O)CC#N	297

## COC(=O)c1ccc(C(C)C)nn1

bond	radicals formed	bond dissociation enthalpy (kJ/mol)
C-H	COC(=O)c1[c]cc(C(C)C)nn1 + [H]	473
C-H	COC(=O)c1c[c]c(C(C)C)nn1 + [H]	464
C-H	[CH2]C(C)c1ccc(C(=O)OC)nn1 + [H]	426
C-C	CO[C]=O + CC(C)c1cc[c]nn1	424
C-O	C[O] + CC(C)c1ccc([C]=O)nn1	422
C-C	COC(=O)c1cc[c]nn1 + C[CH]C	420
C-H	[CH2]OC(=O)c1ccc(C(C)C)nn1 + [H]	416
C-O	[CH3] + CC(C)c1ccc(C([O])=O)nn1	370
C-H	COC(=O)c1ccc([C](C)C)nn1 + [H]	359
C-C	C[CH]c1ccc(C(=O)OC)nn1 + [CH3]	322